Calculated bond dissociation enthalpies of CS(=O)(=O)COC(=O)c1cccc(S)c1 (isolated molecules, 298.15 K, ±0.03 eV):

bond	radicals formed	bond dissociation enthalpy (eV)
C-S	C[S](=O)=O + [CH2]OC(=O)c1cccc(S)c1	2.903
C-S	[CH3] (methyl radical) + O=C(OC[S](=O)=O)c1cccc(S)c1	3.128
S-H	CS(=O)(=O)COC(=O)c1cccc([S])c1 + [H] (hydrogen atom)	3.542
C-S	CS(=O)(=O)COC(=O)c1c[c]ccc1 + [SH] (sulfanyl radical)	3.812
C-O	[CH2]S(C)(=O)=O + [O]C(=O)c1cccc(S)c1	3.815
C-O	CS(=O)(=O)C[O] + O=[C]c1cccc(S)c1	4.351
C-H	CS(=O)(=O)[CH]OC(=O)c1cccc(S)c1 + [H] (hydrogen atom)	4.358
C-H	[CH2]S(=O)(=O)COC(=O)c1cccc(S)c1 + [H] (hydrogen atom)	4.536
C-C	CS(=O)(=O)CO[C]=O + Sc1c[c]ccc1	4.734
C-H	CS(=O)(=O)COC(=O)c1c[c]cc(S)c1 + [H] (hydrogen atom)	4.914
C-H	CS(=O)(=O)COC(=O)c1cc[c]c(S)c1 + [H] (hydrogen atom)	4.927
C-H	CS(=O)(=O)COC(=O)c1[c]c(S)ccc1 + [H] (hydrogen atom)	4.951
C-H	CS(=O)(=O)COC(=O)c1[c]ccc(S)c1 + [H] (hydrogen atom)	4.984